Bond dissociation enthalpies of C#CC(F)C(COC(=O)C1CCCCC1)c1ccccn1, computed (gas phase, 298.15 K, ±3 kJ/mol)

bond	radicals formed	bond dissociation enthalpy (kJ/mol)
C-C	C#C[CH]F + O=C(OC[CH]c1ccccn1)C1CCCCC1	291.1
C-C	C#CC(F)[CH]c1ccccn1 + [CH2]OC(=O)C1CCCCC1	331.1
C-H	C#C[C](F)C(COC(=O)C1CCCCC1)c1ccccn1 + [H]	370.3
C-O	C#CC(F)C([CH2])c1ccccn1 + [O]C(=O)C1CCCCC1	371.9
C-H	C#CC(F)C(COC(=O)[C]1CCCCC1)c1ccccn1 + [H]	381.0
C-H	C#CC(F)[C](COC(=O)C1CCCCC1)c1ccccn1 + [H]	383.2
C-C	C#CC(F)C(CO[C]=O)c1ccccn1 + [CH]1CCCCC1	385.9
C-H	C#CC(F)C([CH]OC(=O)C1CCCCC1)c1ccccn1 + [H]	411.6
C-F	C#C[CH]C(COC(=O)C1CCCCC1)c1ccccn1 + [F]	412.9
C-H	C#CC(F)C(COC(=O)C1C[CH]CCC1)c1ccccn1 + [H]	414.6
C-H	C#CC(F)C(COC(=O)C1CC[CH]CC1)c1ccccn1 + [H]	414.8
C-O	C#CC(F)C(C[O])c1ccccn1 + O=[C]C1CCCCC1	415.6
C-H	C#CC(F)C(COC(=O)C1[CH]CCCC1)c1ccccn1 + [H]	420.0
C-C	C#CC(F)[CH]COC(=O)C1CCCCC1 + [c]1ccccn1	420.5
C-H	C#CC(F)C(COC(=O)C1CCCCC1)c1ccc[c]n1 + [H]	444.8
C-H	C#CC(F)C(COC(=O)C1CCCCC1)c1c[c]ccn1 + [H]	468.8
C-H	C#CC(F)C(COC(=O)C1CCCCC1)c1[c]cccn1 + [H]	474.6
C-H	C#CC(F)C(COC(=O)C1CCCCC1)c1cc[c]cn1 + [H]	475.6
C-C	[C]#C + O=C(OCC([CH]F)c1ccccn1)C1CCCCC1	510.6
C-H	[C]#CC(F)C(COC(=O)C1CCCCC1)c1ccccn1 + [H]	555.1